Tautomers, computed (gas phase, 298.15 K, ±0.4 kcal/mol)

tautomer A: tautomer B; ΔH (A to B) (kcal/mol); ΔG (A to B) (kcal/mol)
COC=C(O)C=CCS: COCC(=O)C=CCS; -5.1; -5.2
N=C(O)Nc1ccco1: NC(=O)Nc1ccco1; -14.8; -14.6
N=C(O)N=C1CC=CO1: NC(=O)Nc1ccco1; -20.3; -20.8
NC(=O)N=C1CC=CO1: NC(=O)Nc1ccco1; -5.2; -5.2
NC(O)=Nc1ccco1: NC(=O)Nc1ccco1; -9.0; -9.5